Relaxed molecules, calculated positions (Å). Atoms in the order of the SMILES, hydrogens last

atom,x (Å),y (Å),z (Å)
C1,-3.41,-2.26,1.70
C2,-3.13,-1.59,0.74
C3,-2.75,-0.76,-0.41
O4,-1.35,-0.61,-0.54
Si5,-0.41,0.12,0.60
C6,1.22,0.52,-0.21
C7,2.13,1.18,0.83
C8,1.00,1.48,-1.39
C9,1.88,-0.77,-0.72
H10,-3.66,-2.86,2.54
H11,-3.12,-1.22,-1.32
H12,-3.23,0.22,-0.31
H13,-0.20,-0.77,1.76
H14,-1.09,1.35,1.07
H15,1.70,2.11,1.21
H16,2.32,0.52,1.67
H17,3.10,1.42,0.38
H18,0.35,1.04,-2.14
H19,1.96,1.71,-1.86
H20,0.56,2.42,-1.06
H21,2.05,-1.47,0.09
H22,2.84,-0.54,-1.18
H23,1.25,-1.26,-1.47

Bonds of each atom but hydrogen, with their lengths:
C1: C2 1.20, H10 1.06
C2: C1 1.20, C3 1.47
C3: C2 1.47, O4 1.41, H11 1.08, H12 1.10
O4: C3 1.41, Si5 1.65
Si5: O4 1.65, C6 1.86, H13 1.48, H14 1.48
C6: Si5 1.86, C7 1.53, C8 1.54, C9 1.54
C7: C6 1.53, H15 1.09, H16 1.09, H17 1.10
C8: C6 1.54, H18 1.09, H19 1.09, H20 1.09
C9: C6 1.54, H21 1.08, H22 1.09, H23 1.10

Triple bond: C1#C2

SMILES: C#CCO[SiH2]C(C)(C)C

---

atom,x (Å),y (Å),z (Å)
N1,0.85,-1.12,-1.52
C2,0.48,-0.38,-0.55
C3,1.38,0.59,0.19
C4,2.83,0.41,-0.13
C5,3.75,1.54,-0.20
O6,3.27,0.91,-1.39
C7,-0.94,-0.47,-0.10
C8,-1.48,0.42,0.83
C9,-2.81,0.33,1.22
C10,-3.61,-0.66,0.67
Cl11,-5.26,-0.79,1.16
C12,-3.09,-1.56,-0.26
C13,-1.77,-1.46,-0.64
H14,1.83,-0.95,-1.75
H15,1.24,0.47,1.27
H16,1.08,1.61,-0.06
H17,3.25,-0.57,0.12
H18,3.37,2.54,-0.02
H19,4.80,1.39,0.01
H20,-0.87,1.21,1.25
H21,-3.23,1.02,1.93
H22,-3.73,-2.33,-0.67
H23,-1.35,-2.14,-1.37

Bonds of each atom but hydrogen, with their lengths:
N1: C2 1.27, H14 1.02
C2: N1 1.27, C3 1.52, C7 1.49
C3: C2 1.52, C4 1.50, H15 1.10, H16 1.09
C4: C3 1.50, C5 1.46, O6 1.43, H17 1.10
C5: C4 1.46, O6 1.43, H18 1.08, H19 1.08
O6: C4 1.43, C5 1.43
C7: C2 1.49, C8 1.40, C13 1.40
C8: C7 1.40, C9 1.39, H20 1.08
C9: C8 1.39, C10 1.39, H21 1.08
C10: C9 1.39, Cl11 1.73, C12 1.39
Cl11: C10 1.73
C12: C10 1.39, C13 1.38, H22 1.08
C13: C7 1.40, C12 1.38, H23 1.08

Double bond: N1=C2
Aromatic bonds: C7:C8, C7:C13, C8:C9, C9:C10, C10:C12, C12:C13

SMILES: N=C(C[C@@H]1CO1)c1ccc(Cl)cc1

---

atom,x (Å),y (Å),z (Å)
C1,-2.98,-0.96,3.25
O2,-2.38,-1.06,1.95
C3,-1.23,-0.38,1.84
O4,-0.73,0.26,2.74
C5,-0.63,-0.50,0.48
C6,-1.25,-1.22,-0.54
C7,-0.63,-1.30,-1.78
C8,0.58,-0.67,-2.01
C9,1.21,0.06,-0.99
C10,2.50,0.78,-1.25
C11,2.23,2.20,-1.73
Cl12,3.75,3.06,-2.07
C13,0.59,0.14,0.25
H14,-3.89,-1.55,3.19
H15,-3.21,0.07,3.49
H16,-2.31,-1.36,4.01
H17,-2.19,-1.71,-0.35
H18,-1.10,-1.86,-2.58
H19,1.06,-0.74,-2.98
H20,3.10,0.82,-0.34
H21,3.09,0.26,-2.00
H22,1.65,2.20,-2.65
H23,1.70,2.77,-0.98
H24,1.04,0.69,1.06

Bonds of each atom but hydrogen, with their lengths:
C1: O2 1.44, H14 1.09, H15 1.08, H16 1.09
O2: C1 1.44, C3 1.34
C3: O2 1.34, O4 1.21, C5 1.49
O4: C3 1.21
C5: C3 1.49, C6 1.39, C13 1.40
C6: C5 1.39, C7 1.39, H17 1.08
C7: C6 1.39, C8 1.38, H18 1.08
C8: C7 1.38, C9 1.40, H19 1.08
C9: C8 1.40, C10 1.50, C13 1.39
C10: C9 1.50, C11 1.52, H20 1.09, H21 1.09
C11: C10 1.52, Cl12 1.78, H22 1.09, H23 1.08
Cl12: C11 1.78
C13: C5 1.40, C9 1.39, H24 1.08

Double bond: C3=O4
Aromatic bonds: C5:C6, C5:C13, C6:C7, C7:C8, C8:C9, C9:C13

SMILES: COC(=O)c1cccc(CCCl)c1

---

atom,x (Å),y (Å),z (Å)
C1,0.49,-1.88,1.45
C2,1.18,-2.18,0.11
C3,2.11,-1.07,-0.28
N4,1.96,-0.15,-1.14
C5,0.74,-0.13,-1.93
C6,-0.44,0.41,-1.16
C7,-1.69,-0.21,-1.23
C8,-2.77,0.28,-0.51
C9,-2.61,1.40,0.29
C10,-3.78,1.96,1.04
F11,-4.43,2.89,0.32
F12,-3.41,2.55,2.18
F13,-4.67,1.01,1.35
C14,-1.37,2.04,0.37
C15,-0.30,1.54,-0.35
O16,3.22,-1.11,0.48
C17,4.16,-0.06,0.27
H18,-0.12,-0.99,1.37
H19,1.23,-1.73,2.23
H20,-0.15,-2.71,1.74
H21,0.43,-2.34,-0.67
H22,1.76,-3.10,0.20
H23,0.48,-1.11,-2.33
H24,0.92,0.52,-2.79
H25,-1.81,-1.10,-1.84
H26,-3.73,-0.22,-0.56
H27,-1.25,2.91,1.00
H28,0.67,2.02,-0.28
H29,4.98,-0.26,0.95
H30,3.71,0.90,0.48
H31,4.51,-0.06,-0.76

Bonds of each atom but hydrogen, with their lengths:
C1: C2 1.54, H18 1.08, H19 1.09, H20 1.09
C2: C1 1.54, C3 1.50, H21 1.09, H22 1.09
C3: C2 1.50, N4 1.27, O16 1.35
N4: C3 1.27, C5 1.45
C5: N4 1.45, C6 1.51, H23 1.09, H24 1.09
C6: C5 1.51, C7 1.40, C15 1.40
C7: C6 1.40, C8 1.39, H25 1.09
C8: C7 1.39, C9 1.39, H26 1.08
C9: C8 1.39, C10 1.50, C14 1.40
C10: C9 1.50, F11 1.34, F12 1.34, F13 1.34
F11: C10 1.34
F12: C10 1.34
F13: C10 1.34
C14: C9 1.40, C15 1.38, H27 1.08
C15: C6 1.40, C14 1.38, H28 1.08
O16: C3 1.35, C17 1.42
C17: O16 1.42, H29 1.08, H30 1.08, H31 1.09

Double bond: C3=N4
Aromatic bonds: C6:C7, C6:C15, C7:C8, C8:C9, C9:C14, C14:C15

C3=N4 E: O16 and C5 on opposite sides

SMILES: CC/C(=N\Cc1ccc(C(F)(F)F)cc1)OC